# Effects of one substituent (computed, gas phase, 298.15 K, ±0.6 kcal/mol)

## Bond dissociation enthalpy

{"substituent": "phenyl", "molecule": "O=C(NCF)c1cccc(-c2ccccc2)c1", "product": "O=C(NCF)c1cc[c]c(-c2ccccc2)c1 + [H]", "bond_dissociation_enthalpy_kcal_per_mol": 112.7}
{"substituent": "carbamoyl", "molecule": "NC(=O)c1cccc(C(=O)NCF)c1", "product": "NC(=O)c1[c]ccc(C(=O)NCF)c1 + [H]", "bond_dissociation_enthalpy_kcal_per_mol": 112.7}
{"substituent": "fluoro", "molecule": "O=C(NCF)c1cccc(F)c1", "product": "O=C(NCF)c1cc[c]c(F)c1 + [H]", "bond_dissociation_enthalpy_kcal_per_mol": 115.6}
{"substituent": "ethynyl", "molecule": "C#Cc1cccc(C(=O)NCF)c1", "product": "C#Cc1[c]ccc(C(=O)NCF)c1 + [H]", "bond_dissociation_enthalpy_kcal_per_mol": 114.3}
{"substituent": "methoxy", "molecule": "COc1cccc(C(=O)NCF)c1", "product": "COc1[c]ccc(C(=O)NCF)c1 + [H]", "bond_dissociation_enthalpy_kcal_per_mol": 113.7}
{"substituent": "vinyl", "molecule": "C=Cc1cccc(C(=O)NCF)c1", "product": "C=Cc1[c]ccc(C(=O)NCF)c1 + [H]", "bond_dissociation_enthalpy_kcal_per_mol": 112.7}
{"substituent": "formyl", "molecule": "O=Cc1cccc(C(=O)NCF)c1", "product": "O=Cc1[c]ccc(C(=O)NCF)c1 + [H]", "bond_dissociation_enthalpy_kcal_per_mol": 113.7}
{"substituent": "amino", "molecule": "Nc1cccc(C(=O)NCF)c1", "product": "Nc1[c]ccc(C(=O)NCF)c1 + [H]", "bond_dissociation_enthalpy_kcal_per_mol": 113.5}
{"substituent": "acetamido", "molecule": "CC(=O)Nc1cccc(C(=O)NCF)c1", "product": "CC(=O)Nc1[c]ccc(C(=O)NCF)c1 + [H]", "bond_dissociation_enthalpy_kcal_per_mol": 113.2}
{"substituent": "ethyl", "molecule": "CCc1cccc(C(=O)NCF)c1", "product": "CCc1[c]ccc(C(=O)NCF)c1 + [H]", "bond_dissociation_enthalpy_kcal_per_mol": 112.3}
{"substituent": "H", "molecule": "O=C(NCF)c1ccccc1", "product": "O=C(NCF)c1cc[c]cc1 + [H]", "bond_dissociation_enthalpy_kcal_per_mol": 113.0}
{"substituent": "cyano", "molecule": "N#Cc1cccc(C(=O)NCF)c1", "product": "N#Cc1[c]ccc(C(=O)NCF)c1 + [H]", "bond_dissociation_enthalpy_kcal_per_mol": 114.9}
{"substituent": "acetoxy", "molecule": "CC(=O)Oc1cccc(C(=O)NCF)c1", "product": "CC(=O)Oc1[c]ccc(C(=O)NCF)c1 + [H]", "bond_dissociation_enthalpy_kcal_per_mol": 114.4}
{"substituent": "hydroxymethyl", "molecule": "O=C(NCF)c1cccc(CO)c1", "product": "O=C(NCF)c1cc[c]c(CO)c1 + [H]", "bond_dissociation_enthalpy_kcal_per_mol": 113.4}
{"substituent": "methylsulfonyl", "molecule": "CS(=O)(=O)c1cccc(C(=O)NCF)c1", "product": "CS(=O)(=O)c1[c]ccc(C(=O)NCF)c1 + [H]", "bond_dissociation_enthalpy_kcal_per_mol": 114.7}
{"substituent": "mercapto", "molecule": "O=C(NCF)c1cccc(S)c1", "product": "O=C(NCF)c1cc[c]c(S)c1 + [H]", "bond_dissociation_enthalpy_kcal_per_mol": 113.3}
{"substituent": "trifluoromethyl", "molecule": "O=C(NCF)c1cccc(C(F)(F)F)c1", "product": "O=C(NCF)c1cc[c]c(C(F)(F)F)c1 + [H]", "bond_dissociation_enthalpy_kcal_per_mol": 114.5}
{"substituent": "cyclopropyl", "molecule": "O=C(NCF)c1cccc(C2CC2)c1", "product": "O=C(NCF)c1cc[c]c(C2CC2)c1 + [H]", "bond_dissociation_enthalpy_kcal_per_mol": 113.1}
{"substituent": "aminomethyl", "molecule": "NCc1cccc(C(=O)NCF)c1", "product": "NCc1[c]ccc(C(=O)NCF)c1 + [H]", "bond_dissociation_enthalpy_kcal_per_mol": 112.8}
{"substituent": "nitro", "molecule": "O=C(NCF)c1cccc([N+](=O)[O-])c1", "product": "O=C(NCF)c1cc[c]c([N+](=O)[O-])c1 + [H]", "bond_dissociation_enthalpy_kcal_per_mol": 115.9}
{"substituent": "benzyl", "molecule": "O=C(NCF)c1cccc(Cc2ccccc2)c1", "product": "O=C(NCF)c1cc[c]c(Cc2ccccc2)c1 + [H]", "bond_dissociation_enthalpy_kcal_per_mol": 112.7}
{"substituent": "carboxy", "molecule": "O=C(O)c1cccc(C(=O)NCF)c1", "product": "O=C(O)c1[c]ccc(C(=O)NCF)c1 + [H]", "bond_dissociation_enthalpy_kcal_per_mol": 114.2}
{"substituent": "bromo", "molecule": "O=C(NCF)c1cccc(Br)c1", "product": "O=C(NCF)c1cc[c]c(Br)c1 + [H]", "bond_dissociation_enthalpy_kcal_per_mol": 114.3}
{"substituent": "methoxycarbonyl", "molecule": "COC(=O)c1cccc(C(=O)NCF)c1", "product": "COC(=O)c1[c]ccc(C(=O)NCF)c1 + [H]", "bond_dissociation_enthalpy_kcal_per_mol": 113.8}
{"substituent": "isopropyl", "molecule": "CC(C)c1cccc(C(=O)NCF)c1", "product": "CC(C)c1[c]ccc(C(=O)NCF)c1 + [H]", "bond_dissociation_enthalpy_kcal_per_mol": 112.7}
{"substituent": "acetyl", "molecule": "CC(=O)c1cccc(C(=O)NCF)c1", "product": "CC(=O)c1[c]ccc(C(=O)NCF)c1 + [H]", "bond_dissociation_enthalpy_kcal_per_mol": 112.2}
{"substituent": "tert-butyl", "molecule": "CC(C)(C)c1cccc(C(=O)NCF)c1", "product": "CC(C)(C)c1[c]ccc(C(=O)NCF)c1 + [H]", "bond_dissociation_enthalpy_kcal_per_mol": 111.6}
{"substituent": "methylthio", "molecule": "CSc1cccc(C(=O)NCF)c1", "product": "CSc1[c]ccc(C(=O)NCF)c1 + [H]", "bond_dissociation_enthalpy_kcal_per_mol": 113.5}
{"substituent": "dimethylamino", "molecule": "CN(C)c1cccc(C(=O)NCF)c1", "product": "CN(C)c1[c]ccc(C(=O)NCF)c1 + [H]", "bond_dissociation_enthalpy_kcal_per_mol": 111.5}
{"substituent": "methyl", "molecule": "Cc1cccc(C(=O)NCF)c1", "product": "Cc1[c]ccc(C(=O)NCF)c1 + [H]", "bond_dissociation_enthalpy_kcal_per_mol": 112.8}
{"substituent": "chloro", "molecule": "O=C(NCF)c1cccc(Cl)c1", "product": "O=C(NCF)c1cc[c]c(Cl)c1 + [H]", "bond_dissociation_enthalpy_kcal_per_mol": 114.8}
{"substituent": "hydroxy", "molecule": "O=C(NCF)c1cccc(O)c1", "product": "O=C(NCF)c1cc[c]c(O)c1 + [H]", "bond_dissociation_enthalpy_kcal_per_mol": 115.2}

## Deprotonation enthalpy

{"substituent": "nitro", "molecule": "COC(=N)C[N+](=O)[O-]", "product": "COC(=N)[CH-][N+](=O)[O-]", "deprotonation_enthalpy_kcal_per_mol": 334.5}
{"substituent": "carbamoyl", "molecule": "COC(=N)CC(N)=O", "product": "COC(=N)[CH-]C(N)=O", "deprotonation_enthalpy_kcal_per_mol": 351.5}
{"substituent": "cyano", "molecule": "COC(=N)CC#N", "product": "COC(=N)[CH-]C#N", "deprotonation_enthalpy_kcal_per_mol": 349.8}
{"substituent": "carboxy", "molecule": "COC(=N)CC(=O)O", "product": "COC(=N)[CH-]C(=O)O", "deprotonation_enthalpy_kcal_per_mol": 345.0}
{"substituent": "formyl", "molecule": "COC(=N)CC=O", "product": "COC(=N)[CH-]C=O", "deprotonation_enthalpy_kcal_per_mol": 341.3}
{"substituent": "acetyl", "molecule": "COC(=N)CC(C)=O", "product": "COC(=N)[CH-]C(C)=O", "deprotonation_enthalpy_kcal_per_mol": 344.0}
{"substituent": "methylsulfonyl", "molecule": "COC(=N)CS(C)(=O)=O", "product": "COC(=N)[CH-]S(C)(=O)=O", "deprotonation_enthalpy_kcal_per_mol": 345.7}
{"substituent": "methoxycarbonyl", "molecule": "COC(=N)CC(=O)OC", "product": "COC(=N)[CH-]C(=O)OC", "deprotonation_enthalpy_kcal_per_mol": 347.9}
{"substituent": "methylsulfinyl", "molecule": "COC(=N)CS(C)=O", "product": "COC(=N)[CH-]S(C)=O", "deprotonation_enthalpy_kcal_per_mol": 355.3}